## Enthalpies of isomers (calculated, gas phase, 298.15 K)

### C7H9NO3 (±2 kJ/mol)

isomer,ΔH relative to the lowest isomer listed (kJ/mol)
CC(=O)O/N=C/C=C/[C@@H]1CO1,293.0
CC(=O)O/C=C/C=N/[C@@H]1CO1,179.2
CC(=O)/N=C/C=C/OC(C)=O,38.7
CC(=O)O/C=C\C=C\C(N)=O,0.0

### C13H22N4O2S2 (±1.3 kJ/mol)

isomer,ΔH relative to the lowest isomer listed (kJ/mol)
NS(=O)(=O)[C@@H]1[C@@H]2CCC[C@@H]2CCC[C@@H]1SCn1cncn1,13.4
NS(=O)(=O)[C@@H]1[C@H]2CCC[C@@H]2CCC[C@@H]1SCn1cncn1,7.5
NS(=O)(=O)[C@@H]1[C@@H]2CCC[C@H]2CCC[C@@H]1SCn1cncn1,2.2
NS(=O)(=O)[C@@H]1[C@@H]2CCC[C@H]2CCC[C@H]1SCn1cncn1,0.0

### C9H9NO2S2 (±1 kJ/mol)

isomer,ΔH relative to the lowest isomer listed (kJ/mol)
C=C[C@@H](S/C=C\c1cccs1)[N+](=O)[O-],4.1
C=C[C@@H](S/C=C/c1cccs1)[N+](=O)[O-],0.0

### C19H32N2O (±1.3 kJ/mol)

isomer,ΔH relative to the lowest isomer listed (kJ/mol)
CC(C)(C)N[C@@]12CCC[C@@H]1C[C@H]2/C=C/CC(=O)[C@H]1CCNC1,12.1
CC(C)(C)N[C@@]12CCC[C@@H]1C[C@@H]2/C=C/CC(=O)[C@H]1CCNC1,10.6
CC(C)(C)N[C@@]12CCC[C@@H]1C[C@@H]2/C=C/CC(=O)[C@@H]1CCNC1,6.6
CC(C)(C)N[C@@]12CCC[C@@H]1C[C@H]2/C=C\CC(=O)[C@H]1CCNC1,0.0